Bond dissociation enthalpy by substituent, computed (gas phase, 298.15 K, ±2 kJ/mol):

substituent: molecule; product; bond dissociation enthalpy (kJ/mol)
propynyl: CC#Cc1cccc(CC(C)C)c1; CC#Cc1[c]c(CC(C)C)ccc1 + [H]; 475.0
azido: CC(C)Cc1cccc(N=[N+]=[N-])c1; CC(C)Cc1[c]c(N=[N+]=[N-])ccc1 + [H]; 474.8
formyl: CC(C)Cc1cccc(C=O)c1; CC(C)Cc1[c]c(C=O)ccc1 + [H]; 476.2
H: CC(C)Cc1ccccc1; CC(C)Cc1[c]cccc1 + [H]; 470.1
azidocarbonyl: CC(C)Cc1cccc(C(=O)N=[N+]=[N-])c1; CC(C)Cc1[c]c(C(=O)N=[N+]=[N-])ccc1 + [H]; 473.9
methylsulfonyloxy: CC(C)Cc1cccc(OS(C)(=O)=O)c1; CC(C)Cc1[c]c(OS(C)(=O)=O)ccc1 + [H]; 480.0
isopropenyl: C=C(C)c1cccc(CC(C)C)c1; C=C(C)c1[c]c(CC(C)C)ccc1 + [H]; 466.9
nitrosooxy: CC(C)Cc1cccc(ON=O)c1; CC(C)Cc1[c]c(ON=O)ccc1 + [H]; 476.0

mercapto: CC(CS)OC(=O)CCCO; C[C](CS)OC(=O)CCCO + [H]; 409.2
methylthio: CSCC(C)OC(=O)CCCO; CSC[C](C)OC(=O)CCCO + [H]; 413.1
phenoxy: CC(COc1ccccc1)OC(=O)CCCO; C[C](COc1ccccc1)OC(=O)CCCO + [H]; 416.3
difluoromethyl: CC(CC(F)F)OC(=O)CCCO; C[C](CC(F)F)OC(=O)CCCO + [H]; 408.1
benzyl: CC(CCc1ccccc1)OC(=O)CCCO; C[C](CCc1ccccc1)OC(=O)CCCO + [H]; 414.6
4-cyanophenyl: CC(Cc1ccc(C#N)cc1)OC(=O)CCCO; C[C](Cc1ccc(C#N)cc1)OC(=O)CCCO + [H]; 418.1
H: CC(C)OC(=O)CCCO; C[C](C)OC(=O)CCCO + [H]; 416.0

methoxymethyl: C#CCC(C=O)COC; C#CC[CH]COC + [CH]=O; 352.9
4-methoxyphenyl: C#CCC(C=O)c1ccc(OC)cc1; C#CC[CH]c1ccc(OC)cc1 + [CH]=O; 300.8
fluoromethyl: C#CCC(C=O)CF; C#CC[CH]CF + [CH]=O; 346.6
methoxy: C#CCC(C=O)OC; C#CC[CH]OC + [CH]=O; 324.1
4-fluorophenyl: C#CCC(C=O)c1ccc(F)cc1; C#CC[CH]c1ccc(F)cc1 + [CH]=O; 300.8
H: C#CCCC=O; C#CC[CH2] + [CH]=O; 353.6
amino: C#CCC(N)C=O; C#CC[CH]N + [CH]=O; 319.0